## Molecules in contact, calculated (gas phase, best geometry found, against the relaxed molecules far apart, from a machine-learned potential, ±0.4 kJ/mol)

pair	energy gained on contact (kJ/mol)	closest contact
CCC(C)(C)C with OC=O	12.1	H···H 2.11 Å
C/C=C/O with fluoroform, FC(F)F	13.4	O···H 2.39 Å
[SiH3]CCl with benzene, c1ccccc1	18.8	H···C 2.72 Å
CC(=O)CN with pyridine, c1ccncc1	26.9	O···H 2.40 Å
CS/C=C/CO with pyrrole, c1cc[nH]c1	29.9	O···H 2.01 Å
CO[C@@](C)(O)Br with ethylene oxide, C1CO1	42.7	H···O 1.74 Å